Distorted molecules: computed positions (bohr), displacements from the relaxed shape (bohr), forces (hartree/bohr, ±0.00018) and work on the way back, half of force times distance (hartree); atoms in the order of the SMILES, hydrogens last

C=C[C@@H]([SiH3])C[C@@H](C=C)OC(C)=O

atom,x (bohr),y (bohr),z (bohr),dx (bohr),dy (bohr),dz (bohr),Fx (hartree/bohr),Fy (hartree/bohr),Fz (hartree/bohr),work (hartree)
C1,0.931,0.943,5.941,0.000,0.000,0.000,0.0012,-0.0007,-0.0008,0.0000
C2,0.087,-0.582,4.120,0.000,0.000,0.000,-0.0043,0.0022,-0.0041,0.0000
C3,1.691,-1.716,2.080,0.000,0.000,0.000,0.0429,0.0143,0.0198,0.0000
Si4,2.395,-5.104,2.902,0.000,0.000,0.000,-0.0012,-0.0006,-0.0034,0.0000
C5,0.963,-1.249,-0.534,0.546,0.291,-0.018,-0.1622,-0.0825,0.0069,0.0563
C6,-0.052,1.186,-1.324,0.000,0.000,0.000,0.0244,0.0432,-0.0121,0.0000
C7,2.338,2.593,-1.832,0.000,0.000,0.000,-0.0024,0.0239,-0.0072,0.0000
C8,3.125,4.517,-0.419,0.000,0.000,0.000,0.0032,0.0014,0.0007,0.0000
O9,-1.461,1.186,-3.668,0.000,0.000,0.000,0.0065,-0.0088,0.0057,0.0000
C10,-3.980,0.915,-3.449,0.000,0.000,0.000,-0.0036,-0.0024,0.0025,0.0000
C11,-5.219,0.959,-5.998,0.000,0.000,0.000,0.0009,0.0001,0.0000,0.0000
O12,-5.061,0.671,-1.461,0.000,0.000,0.000,0.0004,0.0013,-0.0014,0.0000
H13,2.896,1.510,6.022,0.000,0.000,0.000,-0.0002,0.0001,-0.0001,0.0000
H14,-0.315,1.653,7.394,0.000,0.000,0.000,-0.0001,-0.0007,-0.0001,0.0000
H15,-1.901,-1.099,4.091,0.000,0.000,0.000,-0.0001,-0.0004,-0.0011,0.0000
H16,3.503,-0.720,2.025,0.000,0.000,0.000,0.0116,-0.0009,0.0221,0.0000
H17,-0.001,-6.502,3.220,0.000,0.000,0.000,0.0000,0.0005,0.0000,0.0000
H18,3.858,-5.234,5.271,0.000,0.000,0.000,-0.0002,0.0011,-0.0003,0.0000
H19,3.861,-6.295,0.841,0.000,0.000,0.000,0.0000,0.0002,0.0001,0.0000
H20,1.574,-2.461,-1.959,0.000,0.000,0.000,0.0306,-0.0098,-0.0248,0.0000
H21,-1.402,-2.512,-0.462,0.000,0.000,0.000,0.0525,0.0249,-0.0047,0.0000
H22,-1.168,2.157,0.107,0.000,0.000,0.000,0.0010,-0.0057,0.0015,0.0000
H23,3.463,1.924,-3.410,0.000,0.000,0.000,-0.0006,-0.0005,0.0001,0.0000
H24,2.013,5.187,1.160,0.000,0.000,0.000,-0.0005,0.0006,-0.0004,0.0000
H25,4.897,5.461,-0.794,0.000,0.000,0.000,0.0007,-0.0010,0.0013,0.0000
H26,-4.497,-0.595,-7.137,0.000,0.000,0.000,-0.0001,0.0001,0.0001,0.0000
H27,-7.247,0.788,-5.776,0.000,0.000,0.000,-0.0001,0.0000,0.0002,0.0000
H28,-4.750,2.711,-6.965,0.000,0.000,0.000,-0.0001,0.0001,-0.0002,0.0000

Sum of the work: 0.0563 hartree. Energy above the relaxed shape: 0.0716 hartree

c1cc([C@@H]2CO2)sc1C1CCC1

atom,x (bohr),y (bohr),z (bohr),dx (bohr),dy (bohr),dz (bohr),Fx (hartree/bohr),Fy (hartree/bohr),Fz (hartree/bohr),work (hartree)
C1,1.109,-2.739,0.019,-0.068,0.243,0.106,0.2225,-0.3684,0.1000,0.0470
C2,-1.046,-3.588,-0.288,0.246,0.456,-0.144,-0.2102,-0.2663,0.0083,0.0872
C3,-3.093,-2.378,-0.292,0.032,-0.119,0.173,-0.1067,0.1358,-0.0471,0.0139
C4,-5.951,-2.709,-0.733,-0.066,-0.063,-0.144,-0.0102,-0.0161,0.0590,0.0034
C5,-7.521,-3.712,1.777,-0.241,0.030,0.235,0.0936,-0.0086,-0.0676,0.0194
O6,-6.675,-5.329,-0.569,0.017,-0.115,0.078,-0.0293,0.0435,0.0221,0.0019
S7,-1.745,1.165,-0.941,0.096,0.444,-0.237,0.0016,-0.0724,0.0171,0.0180
C8,1.236,-0.672,-0.468,0.033,-0.259,-0.107,0.0586,0.5059,-0.0798,0.0603
C9,3.352,1.284,-0.302,-0.056,-0.038,0.022,0.0519,0.0020,-0.0403,0.0019
C10,3.540,3.567,1.873,-0.181,0.309,0.016,0.0084,-0.0500,-0.1242,0.0095
C11,4.880,5.136,-0.258,-0.004,0.032,-0.182,0.0272,-0.0396,0.0236,0.0028
C12,3.644,3.674,-2.491,0.087,0.093,-0.311,0.0096,-0.0423,0.0800,0.0140
H13,2.907,-4.224,0.405,0.020,-0.148,0.268,-0.0473,0.0482,-0.0089,0.0052
H14,-1.864,-5.897,-0.170,-0.144,0.135,-0.174,0.0381,0.0558,-0.0028,-0.0013
H15,-7.160,-1.266,-1.933,-0.248,0.143,-0.069,0.0338,-0.0362,0.0189,0.0074
H16,-6.303,-4.276,3.397,-0.071,-0.027,0.174,-0.0183,0.0099,-0.0143,0.0007
H17,-9.357,-2.970,1.897,-0.093,0.340,0.116,-0.0246,-0.0060,-0.0002,-0.0001
H18,5.382,0.259,-0.665,0.258,0.073,-0.186,-0.0463,0.0195,0.0245,0.0075
H19,1.819,3.909,2.684,-0.057,-0.004,0.187,-0.0484,0.0267,0.0047,-0.0018
H20,4.510,2.673,3.152,-0.333,-0.014,-0.330,0.0681,-0.0324,0.0793,0.0242
H21,7.171,4.695,-0.171,0.243,-0.193,0.008,-0.0634,0.0240,-0.0011,0.0100
H22,4.120,6.904,0.185,-0.307,-0.196,0.084,0.0146,0.0456,-0.0141,0.0073
H23,4.830,3.270,-4.078,0.296,-0.016,-0.113,-0.0064,0.0005,-0.0132,0.0002
H24,1.683,4.034,-2.575,0.008,-0.296,-0.020,-0.0169,0.0206,-0.0239,0.0029

Sum of the work: 0.3416 hartree. Energy above the relaxed shape: 0.3486 hartree